# Calculated conformers of N#C[C@@H]1CN(S)CCO1 (gas phase, atoms numbered as in the SMILES, hydrogens last, ±0.1 kcal/mol)

conformer: shape | relative energy (kcal/mol)
1: C4-N5-S6-H13 65°; C2 on C3 axial; S6 on N5 equatorial | 0.00
2: C4-N5-S6-H13 -65°; C2 on C3 equatorial; S6 on N5 equatorial | 0.35
3: C4-N5-S6-H13 -116°; C2 on C3 axial; S6 on N5 equatorial | 2.12
4: C4-N5-S6-H13 -68°; C2 on C3 axial; S6 on N5 axial | 2.21
5: C4-N5-S6-H13 118°; C2 on C3 equatorial; S6 on N5 equatorial | 2.78

17
N#C[C@@H]1CN(S)CCO1 conformer 1, 0.00 kcal/mol
N 0.925 -1.540 2.746
C 0.982 -1.315 1.614
C 1.064 -1.040 0.161
C 1.139 0.460 -0.105
N -0.128 1.078 0.250
S -0.105 2.767 0.193
C -1.230 0.463 -0.484
C -1.254 -1.021 -0.182
O -0.014 -1.631 -0.527
H 1.966 -1.520 -0.217
H 1.365 0.596 -1.173
H 1.934 0.910 0.485
H 0.103 2.958 -1.131
H -1.112 0.620 -1.566
H -2.161 0.926 -0.164
H -1.464 -1.183 0.879
H -2.009 -1.525 -0.779

17
N#C[C@@H]1CN(S)CCO1 conformer 2, 0.35 kcal/mol
N 1.680 -1.324 -3.167
C 1.397 -0.782 -2.187
C 1.038 -0.152 -0.912
C 0.178 -1.097 -0.077
N -0.179 -0.411 1.157
S -0.950 -1.404 2.290
C -0.881 0.838 0.875
C 0.003 1.711 0.009
O 0.350 1.046 -1.199
H 1.959 0.067 -0.359
H 0.735 -2.000 0.164
H -0.712 -1.372 -0.661
H -2.089 -1.694 1.618
H -1.830 0.644 0.356
H -1.094 1.336 1.819
H -0.517 2.618 -0.286
H 0.913 1.976 0.558

17
N#C[C@@H]1CN(S)CCO1 conformer 3, 2.12 kcal/mol
N 0.002 -1.943 -2.493
C -0.402 -1.029 -1.913
C -0.932 0.143 -1.177
C 0.206 1.042 -0.704
N 0.975 0.335 0.314
S 2.364 1.205 0.807
C 0.112 -0.047 1.433
C -0.998 -0.931 0.905
O -1.749 -0.262 -0.104
H -1.575 0.699 -1.857
H -0.241 1.966 -0.317
H 0.860 1.287 -1.538
H 3.275 0.326 0.369
H -0.320 0.833 1.927
H 0.708 -0.596 2.159
H -0.578 -1.856 0.499
H -1.708 -1.173 1.691

17
N#C[C@@H]1CN(S)CCO1 conformer 4, 2.21 kcal/mol
N -2.063 1.743 1.303
C -0.981 1.350 1.198
C 0.399 0.828 1.068
C 0.951 0.991 -0.351
N 0.354 0.064 -1.300
S -1.025 0.556 -2.140
C 0.382 -1.307 -0.792
C -0.231 -1.393 0.590
O 0.456 -0.518 1.487
H 1.023 1.387 1.765
H 2.019 0.769 -0.293
H 0.816 2.010 -0.706
H -1.967 0.615 -1.174
H -0.142 -1.952 -1.494
H 1.428 -1.619 -0.735
H -0.125 -2.389 1.013
H -1.294 -1.134 0.563